Electron affinities of radicals (computed, gas phase, 298.15 K, machine-learned potential, ±2 kJ/mol):

| radical | anion | electron affinity (kJ/mol) |
| --- | --- | --- |
| [NH]CC(=O)c1cccc([N+](=O)[O-])c1 | [NH-]CC(=O)c1cccc([N+](=O)[O-])c1 | 188.4 |
| N[CH]C(=O)c1cccc([N+](=O)[O-])c1 | N[CH-]C(=O)c1cccc([N+](=O)[O-])c1 | 173.7 |